Calculated proton affinities (isolated molecules, 298.15 K, ±0.02 eV)

NCC1(OCc2ccc(O)cc2)CCSc2cc(S)ccc21

| ion formed | atom | proton affinity (eV) |
| --- | --- | --- |
| [NH3+]CC1(OCc2ccc(O)cc2)CCSc2cc(S)ccc21 | N | 9.874 |
| NCC1([OH+]Cc2ccc(O)cc2)CCSc2cc(S)ccc21 | O | 9.445 |
| NCC1(OCc2ccc(O)cc2)CC[SH+]c2cc(S)ccc21 | S | 8.788 |
| NCC1(OCc2ccc([OH2+])cc2)CCSc2cc(S)ccc21 | O | 8.530 |
| NCC1(OCc2ccc(O)cc2)CCSc2cc([SH2+])ccc21 | S | 8.319 |

O=C(C=C(O)CO)C[SiH3]

| ion formed | atom | proton affinity (eV) |
| --- | --- | --- |
| OCC(O)=CC(=[OH+])C[SiH3] | O | 9.267 |

CSc1cccc2cc(Cl)[nH]c12

| ion formed | atom | proton affinity (eV) |
| --- | --- | --- |
| C[SH+]c1cccc2cc(Cl)[nH]c12 | S | 8.628 |

C=Cc1cccc(O)n1

| ion formed | atom | proton affinity (eV) |
| --- | --- | --- |
| C=Cc1cccc(O)[nH+]1 | N | 9.578 |
| C=Cc1cccc([OH2+])n1 | O | 7.694 |

CC(N=O)c1ccc(N)cc1

| ion formed | atom | proton affinity (eV) |
| --- | --- | --- |
| CC(N=O)c1ccc([NH3+])cc1 | N | 9.040 |

Oc1cncc(Cc2ccccc2)c1

| ion formed | atom | proton affinity (eV) |
| --- | --- | --- |
| Oc1c[nH+]cc(Cc2ccccc2)c1 | N | 9.892 |
| [OH2+]c1cncc(Cc2ccccc2)c1 | O | 7.619 |

O=C1NCC1F

| ion formed | atom | proton affinity (eV) |
| --- | --- | --- |
| [OH+]=C1NCC1F | O | 8.592 |

OC(O)CBr

| ion formed | atom | proton affinity (eV) |
| --- | --- | --- |
| OC([OH2+])CBr | O | 7.976 |

C=Cc1ccc2ccc(OC(C)=O)nc2c1

| ion formed | atom | proton affinity (eV) |
| --- | --- | --- |
| C=Cc1ccc2ccc(OC(C)=O)[nH+]c2c1 | N | 10.036 |

CC(=O)c1cc(CO)[nH]n1

| ion formed | atom | proton affinity (eV) |
| --- | --- | --- |
| CC(=O)c1cc(CO)[nH][nH+]1 | N | 9.439 |
| CC(=[OH+])c1cc(CO)[nH]n1 | O | 9.214 |
| CC(=O)c1cc(C[OH2+])[nH]n1 | O | 7.816 |